Calculated geometry and vibrations of C1CCCC(SC[C@H]2CCNCS2)CC1, C12H23NS2 (gas phase, Å, at the energy minimum)

Frequencies (harmonic, cm-1): 12, 33, 36, 82, 115, 134, 147, 197, 213, 242, 261, 284, 304, 328, 345, 362, 380, 403, 411, 439, 466, 521, 559, 677, 706, 724, 760, 764, 787, 795, 825, 841, 867, 869, 884, 902, 956, 962, 977, 1019, 1027, 1037, 1040, 1042, 1074, 1092, 1108, 1144, 1150, 1164, 1169, 1179, 1199, 1213, 1234, 1256, 1257, 1267, 1273, 1296, 1311, 1313, 1320, 1324, 1346, 1360, 1367, 1380, 1388, 1389, 1393, 1394, 1399, 1405, 1462, 1471, 1476, 1487, 1490, 1491, 1493, 1496, 1505, 1509, 1514, 3012, 3017, 3021, 3022, 3024, 3026, 3027, 3028, 3033, 3038, 3049, 3053, 3060, 3070, 3074, 3076, 3076, 3083, 3086, 3094, 3102, 3126, 3518
Zero-point energy: 9.299 eV
Entropy at 298.15 K (vibrations below 60 cm^-1 counted as 60): 528.0 J/(mol K)
Rotational constants (GHz): 0.947, 0.205, 0.197

38
C1CCCC(SC[C@H]2CCNCS2)CC1 C12H23NS2
H -0.698 -0.079 -4.257
C -1.951 1.915 -1.917
H -2.497 1.701 -0.994
C 1.105 -2.187 3.513
H -0.598 -0.089 3.212
H 1.272 1.830 -0.628
H 2.527 -3.343 2.383
S -0.447 1.606 1.033
H 3.221 -1.993 3.247
H 1.164 -1.291 4.135
H -2.734 0.185 -2.929
S 0.452 1.777 -3.255
H -3.700 1.633 -3.147
H 3.361 -1.386 0.988
H 2.189 0.578 0.751
C -0.699 0.995 -4.446
C 2.361 -2.296 2.646
H 0.023 -0.612 0.288
C -0.214 -2.141 2.740
H -1.668 -0.739 1.987
H -0.271 1.175 -5.430
N -2.053 1.472 -4.396
H 1.793 -2.024 0.582
H -0.528 0.332 -1.632
H -1.932 3.001 -2.048
C -2.676 1.265 -3.093
C 0.207 2.063 -0.588
C 2.338 -1.476 1.355
C 1.718 -0.081 1.481
C 0.212 -0.082 1.226
C -0.522 1.419 -1.760
H -1.008 -2.535 3.377
H -2.074 2.456 -4.633
H -0.170 -2.798 1.867
H 0.113 3.148 -0.650
H 1.919 0.355 2.463
C -0.630 -0.729 2.324
H 1.095 -3.030 4.205